## Electron affinities of radicals (computed, gas phase, 298.15 K, ±0.4 kcal/mol)

| radical | anion | electron affinity (kcal/mol) |
| --- | --- | --- |
| NCC([O])CF | NCC([O-])CF | 57.0 |
| NCC(O)[S] | NCC(O)[S-] | 60.7 |